Computed bond lengths and angles (isolated molecules, atoms numbered as in the SMILES, hydrogens last)

**C#CC[C@@H]1O[C@H]1CC#N**

bond: length (Å)
C1#C2: 1.204
C2-C3: 1.461
C3-C4: 1.506
C4-O5: 1.432
O5-C6: 1.427
C6-C7: 1.508
C7-C8: 1.463
C8#N9: 1.156
C6-C4: 1.457

angle: value (degrees)
C1-C2-C3: 177.7
C2-C3-C4: 110.9
C3-C4-O5: 115.6
C3-C4-C6: 121.3
O5-C4-C6: 59.2
C4-O5-C6: 61.3
O5-C6-C7: 114.6
O5-C6-C4: 59.5
C7-C6-C4: 121.2
C6-C7-C8: 111.1
C7-C8-N9: 178.8

**C[C@@H](/C=C/N1[C@H](F)[C@@H]1N)[C@@H]1CCCCSN1**

bond: length (Å)
C1-C2: 1.523
C2-C3: 1.502
C3=C4: 1.333
C4-N5: 1.421
N5-C6: 1.431
C6-F7: 1.361
C6-C8: 1.463
C8-N9: 1.413
C2-C10: 1.547
C10-C11: 1.531
C11-C12: 1.534
C12-C13: 1.532
C13-C14: 1.521
C14-S15: 1.802
S15-N16: 1.700
C8-N5: 1.501
N16-C10: 1.460

angle: value (degrees)
C1-C2-C3: 113.1
C1-C2-C10: 111.4
C3-C2-C10: 110.3
C2-C3-C4: 125.7
C3-C4-N5: 120.9
C4-N5-C6: 116.6
C4-N5-C8: 117.0
C6-N5-C8: 59.8
N5-C6-F7: 115.1
N5-C6-C8: 62.5
F7-C6-C8: 118.7
C6-C8-N9: 120.8
C6-C8-N5: 57.7
N9-C8-N5: 119.9

**C[C@@H](/C=C/N1[C@H](N)[C@@H]1F)[C@H]1CCCCSN1**

bond: length (Å)
C1-C2: 1.528
C2-C3: 1.499
C3=C4: 1.335
C4-N5: 1.410
N5-C6: 1.486
C6-N7: 1.414
C6-C8: 1.471
C8-F9: 1.361
C2-C10: 1.543
C10-C11: 1.529
C11-C12: 1.534
C12-C13: 1.531
C13-C14: 1.522
C14-S15: 1.801
S15-N16: 1.706
C8-N5: 1.423
N16-C10: 1.463

angle: value (degrees)
C1-C2-C3: 110.1
C1-C2-C10: 112.1
C3-C2-C10: 110.1
C2-C3-C4: 123.8
C3-C4-N5: 125.2
C4-N5-C6: 120.2
C4-N5-C8: 119.4
C6-N5-C8: 60.7
N5-C6-N7: 120.3
N5-C6-C8: 57.5
N7-C6-C8: 120.5
C6-C8-F9: 118.6
C6-C8-N5: 61.8
F9-C8-N5: 115.6

**CC(C)(C)c1ccnc(N)n1**

bond: length (Å)
C1-C2: 1.525
C2-C3: 1.531
C2-C4: 1.531
C2-C5: 1.519
C5:C6: 1.392
C6:C7: 1.388
C7:N8: 1.328
N8:C9: 1.341
C9-N10: 1.364
C9:N11: 1.335
N11:C5: 1.337

angle: value (degrees)
C1-C2-C3: 109.3
C1-C2-C4: 109.2
C1-C2-C5: 112.1
C3-C2-C4: 109.4
C3-C2-C5: 108.4
C4-C2-C5: 108.5
C2-C5-C6: 123.7
C2-C5-N11: 115.6
C6-C5-N11: 120.7
C5-C6-C7: 116.9
C6-C7-N8: 123.4
C7-N8-C9: 114.9
N8-C9-N10: 116.4
N8-C9-N11: 126.9